Enthalpies of homolysis of O=C(CC(F)(F)F)NO (calculated, gas phase, 298.15 K, some bonds left out, machine-learned potential, ±0.5 kcal/mol)

| bond | radicals formed | enthalpy of homolysis (kcal/mol) |
| --- | --- | --- |
| N-O | [NH]C(=O)CC(F)(F)F + [OH] | 70.9 |
| C-N | O=[C]CC(F)(F)F + [NH]O | 78.4 |
| O-H | [O]NC(=O)CC(F)(F)F + [H] | 78.9 |
| N-H | O=C(CC(F)(F)F)[N]O + [H] | 86.0 |
| C-C | [CH2]C(=O)NO + F[C](F)F | 93.3 |
| C-H | O=C([CH]C(F)(F)F)NO + [H] | 100.6 |
| C-F | O=C(C[C](F)F)NO + [F] | 126.9 |